Calculated bonds broken and formed (isolated molecules, 298.15 K, bond dissociation enthalpies in kJ/mol, machine-learned potential, ±1.8 kJ/mol)

COc1ccno1 + [H][H] -> CO + c1cnoc1; broken O-C in COc1ccno1 456.1, H-H in [H][H] 435.4; formed O-H in CO 438.1, C-H in c1cnoc1 497.3; ΔH 891.5 - 935.4 = -43.9 kJ/mol